# Bonds broken and formed (calculated, isolated molecules, 298.15 K, bond dissociation enthalpies in kJ/mol, ±2 kJ/mol)

NCc1ccc([N+](=O)[O-])nn1 + OO (hydrogen peroxide) -> O=[N+]([O-])c1ccc(O)nn1 + NCO
Broken: C-C in NCc1ccc([N+](=O)[O-])nn1 404, O-O in OO (hydrogen peroxide) 210
Formed: C-O in O=[N+]([O-])c1ccc(O)nn1 493, C-O in NCO 387
ΔH = 614 - 880 = -266 kJ/mol

COP(=O)(O)OCC(F)F + O (water) -> OC(F)F + COP(=O)(O)OC
Broken: C-C in COP(=O)(O)OCC(F)F 394, O-H in O (water) 496
Formed: C-O in OC(F)F 468, C-H in COP(=O)(O)OC 419
ΔH = 890 - 887 = 3 kJ/mol